Isomers (calculated, gas phase, 298.15 K)

C9H17NO2S (±0.2 kcal/mol)

| isomer | ΔH relative to the lowest isomer listed (kcal/mol) |
| --- | --- |
| C=C[C@H](OC/C=C/N(C)C)[S@@](C)=O | 0.0 |
| C=C[C@H](OC/C=C\N(C)C)[S@@](C)=O | 4.4 |
| C=C[C@H](OC/C=C\N(C)C)[S@](C)=O | 6.1 |
| C=C[C@H](OC/C=C/N(C)C)[S@](C)=O | 2.4 |

C4H6ClNO2 (±0.18 kcal/mol)

| isomer | ΔH relative to the lowest isomer listed (kcal/mol) |
| --- | --- |
| CC(=O)O[N@]1C[C@H]1Cl | 0.0 |
| CC(=O)O[N@]1C[C@@H]1Cl | 0.0 |

C7H13NO2 (±0.2 kcal/mol)

| isomer | ΔH relative to the lowest isomer listed (kcal/mol) |
| --- | --- |
| C=C(CN)CO/C=C\CO | 0.0 |
| C=C(CN)CO/C=C/CO | 0.4 |

C13H22N4OS (±0.3 kcal/mol)

| isomer | ΔH relative to the lowest isomer listed (kcal/mol) |
| --- | --- |
| CN(CCO)[C@H](N)[C@@H]1CC[C@H]2c3nnsc3CC[C@@H]12 | 0.0 |
| CN(CCO)[C@H](N)[C@@H]1CC[C@H]2c3nnsc3CC[C@H]12 | 5.9 |
| CN(CCO)[C@H](N)[C@H]1CC[C@@H]2c3nnsc3CC[C@@H]12 | 6.6 |
| CN(CCO)[C@H](N)[C@H]1CC[C@H]2c3nnsc3CC[C@H]12 | 5.1 |

C6H9NO4S (±0.5 kcal/mol)

| isomer | ΔH relative to the lowest isomer listed (kcal/mol) |
| --- | --- |
| C#CCS(=O)(=O)NCOC(C)=O | 56.4 |
| C=C(CO/C=C/[N+](=O)[O-])[S@](C)=O | 137.5 |
| C[S@](=O)CC(=O)/N=C\CC(=O)O | 31.6 |
| CS(=O)(=O)CC(=O)OCCC#N | 27.9 |
| CC(=O)/C=N/OC(=O)C[S@](C)=O | 75.4 |
| CS(=O)(=O)/C=C(\C1CC1)[N+](=O)[O-] | 128.3 |
| NC(=O)CC(=S)OCCC(=O)O | 0.0 |
| C[C@H]1C(=O)NC(=O)[C@@H]1S(C)(=O)=O | 1.3 |

C11H14O2 (±0.6 kcal/mol)

| isomer | ΔH relative to the lowest isomer listed (kcal/mol) |
| --- | --- |
| CC(C)(C)c1ccc(C(=O)O)cc1 | 0.0 |
| COc1ccc([C@H]2C[C@H]2OC)cc1 | 64.9 |
| C=CC/C=C/C=C/C=C/C(=O)OC | 61.9 |
| O=C(CCCO)Cc1ccccc1 | 23.6 |
| O/C(=C\C1CCC1)Cc1ccco1 | 65.7 |
| O[C@H](/C=C/c1ccco1)C1CCC1 | 66.9 |
| CC(=O)C[C@H]1CC[C@H]1c1ccco1 | 50.7 |
| CC#C[C@H]1C=CCC[C@@H]1C(=O)OC | 61.2 |

C11H11FO (±0.2 kcal/mol)

| isomer | ΔH relative to the lowest isomer listed (kcal/mol) |
| --- | --- |
| Fc1ccc([C@H]2O[C@H]2C2CC2)cc1 | 1.2 |
| Fc1ccc([C@H]2O[C@@H]2C2CC2)cc1 | 0.0 |

C10H8ClNO (±0.2 kcal/mol)

| isomer | ΔH relative to the lowest isomer listed (kcal/mol) |
| --- | --- |
| O=C/N=C/C=C\c1ccc(Cl)cc1 | 3.0 |
| O=C/N=C\C=C\c1ccc(Cl)cc1 | 1.7 |
| O=C/N=C/C=C/c1ccc(Cl)cc1 | 0.0 |
| O=C/N=C\C=C/c1ccc(Cl)cc1 | 5.2 |